Bonds broken and formed, computed (gas phase, 298.15 K, bond dissociation enthalpies in kJ/mol, ±1.9 kJ/mol)

C=CC1CC1NN + water (O) → hydroxylamine (NO) + C=CC1CC1N; broken N-N in C=CC1CC1NN 257, O-H in water (O) 496; formed N-O in hydroxylamine (NO) 266, N-H in C=CC1CC1N 403; ΔH 753 - 669 = 84 kJ/mol